Computed reaction thermochemistry (isolated molecules, 298.15 K, ±3 kJ/mol):

reaction	type	reaction enthalpy (kJ/mol)	ΔG (kJ/mol)
CSCC(=O)c1cccc(S(C)(=O)=O)c1 + O[N+](=O)[O-] = CSCC(=O)c1cc([N+](=O)[O-])cc(S(C)(=O)=O)c1 + O	nitration of the aromatic ring with nitric acid	-113.4	-107.0
CSCC(=O)c1cccc(S(C)(=O)=O)c1 + CN = CN=C(CSC)c1cccc(S(C)(=O)=O)c1 + O	imine formation with methylamine	-1.0	3.3
CSCC(=O)c1cccc(S)c1 + C = CSCC=O + Cc1cccc(S)c1	exchange of groups with methane	40.6	25.7
CSCC(=O)c1cccc(S)c1 + C = CC(=O)c1cccc(S)c1 + CSC	exchange of groups with methane	11.4	2.3
CSCC(=O)c1cccc(SC)c1 + ClCl = CSc1cccc(C(=O)CSCCl)c1 + Cl	chlorination of a saturated carbon	-108.1	-104.9
CSCC(=O)c1cccc(SC)c1 + ClCl = CSc1cccc(C(=O)C(Cl)SC)c1 + Cl	chlorination of a saturated carbon	-107.7	-104.1
CSCC(=O)c1cccc([N+](=O)[O-])c1 + [H][H] = CSCC(O)c1cccc([N+](=O)[O-])c1	hydrogenation of the C=O bond	-62.6	-25.6
CSCC(=O)c1cccc([N+](=O)[O-])c1 + O = CSCC(O)(O)c1cccc([N+](=O)[O-])c1	hydration of the carbonyl group	-27.5	22.5
CSCC(=O)c1ccccc1 + C = CCSC + O=Cc1ccccc1	exchange of groups with methane	34.9	24.5
CSCC(=O)c1ccccc1 + O[N+](=O)[O-] = CSCC(=O)c1ccc([N+](=O)[O-])cc1 + O	nitration of the aromatic ring with nitric acid	-122.8	-116.8
CSc1cccc(C(=O)CC(=O)O)c1 + C = CCC(=O)O + CSc1cccc(C=O)c1	exchange of groups with methane	23.7	10.8
CSc1cccc(C(=O)CC(=O)O)c1 + NO = CSc1cccc(C(CC(=O)O)=NO)c1 + O	oxime formation	-45.5	-36.2
CSc1cccc(C(=O)CC(F)(F)F)c1 + O[N+](=O)[O-] = CSc1ccc([N+](=O)[O-])c(C(=O)CC(F)(F)F)c1 + O	nitration of the aromatic ring with nitric acid	-106.6	-99.1
CSc1cccc(C(=O)CC(F)(F)F)c1 + [H][H] = CSc1cccc(C(O)CC(F)(F)F)c1	hydrogenation of the C=O bond	-58.7	-23.1
CSc1cccc(C(=O)CC(N)=O)c1 + CO = COC(O)(CC(N)=O)c1cccc(SC)c1	addition of methanol to the carbonyl group	-41.7	14.0
CSc1cccc(C(=O)CC(N)=O)c1 + C = CSc1cccc(C)c1 + NC(=O)CC=O	exchange of groups with methane	52.6	36.1